Tautomers (calculated, gas phase, 298.15 K, from a machine-learned potential, ±0.5 kcal/mol):

tautomer A	tautomer B	ΔH (A to B) (kcal/mol)	ΔG (A to B) (kcal/mol)
N=C(O)C1CC(F)CC1O	NC(=O)C1CC(F)CC1O	-13.1	-13.4
NC(O)=C1CC(F)CC1O	NC(=O)C1CC(F)CC1O	-20.1	-20.7
N=C(O)C1CC1OCF	NC(=O)C1CC1OCF	-14.0	-14.9
NC(O)=C1CC1OCF	NC(=O)C1CC1OCF	-33.4	-33.7
NC(O)=C1CC2CCCCNC2C1	NC(=O)C1CC2CCCCNC2C1	-24.1	-22.6
N=C(O)C1CC2CCCCNC2C1	NC(=O)C1CC2CCCCNC2C1	-11.8	-11.0
N=C(O)C1CC2CCNC21	NC(=O)C1CC2CCNC21	-11.9	-12.1
NC(O)=C1CC2CCNC12	NC(=O)C1CC2CCNC21	-21.4	-21.2